## Computed geometry and vibrations of CC(=O)N[C@H]1CC[C@@H]([C@@H]2CO2)C1, C9H15NO2 (gas phase, Å, at the energy minimum)

Harmonic vibrations (cm^-1): 51, 62, 75, 97, 105, 161, 208, 244, 263, 327, 387, 439, 454, 553, 556, 598, 632, 674, 735, 765, 824, 857, 896, 900, 925, 940, 979, 1003, 1007, 1026, 1052, 1061, 1073, 1100, 1108, 1141, 1162, 1178, 1194, 1214, 1251, 1270, 1290, 1302, 1317, 1331, 1335, 1353, 1381, 1393, 1410, 1441, 1482, 1486, 1495, 1496, 1509, 1537, 1567, 1735, 3045, 3049, 3050, 3056, 3072, 3101, 3108, 3119, 3122, 3125, 3130, 3142, 3144, 3214, 3577
Zero-point energy: 619 kJ/mol
Entropy at 298.15 K (vibrations below 60 cm^-1 counted as 60): 454.8 J/(mol K)
Rotational constants (GHz): 1.468, 0.683, 0.544

27
CC(=O)N[C@H]1CC[C@@H]([C@@H]2CO2)C1 C9H15NO2
H -0.6806 -2.4903 -0.5285
H -2.0099 2.1171 -1.0142
H -0.4946 0.9785 -2.6856
C 0.6546 -1.6003 1.8890
H 0.3040 0.2804 1.1383
C -0.4309 0.7269 -1.6252
H 0.9281 3.0504 -0.6380
H 1.5695 1.0742 -0.7236
O 0.9611 -2.7607 1.6593
C -1.2947 -0.5279 -1.3282
H -0.5919 4.0140 -0.2833
H 0.0223 -2.0731 -2.0945
C 0.8925 -0.9793 -0.4663
C -0.1332 3.0449 -0.4281
N 0.6141 -0.6543 0.9211
H 1.5696 0.1031 -2.1864
C -0.2978 -1.6704 -1.1311
H 1.1694 -1.2822 3.9241
O -0.5571 2.0430 0.5093
C -0.9522 1.9199 -0.8682
C 1.0173 0.3127 -1.2718
H 1.7916 -1.5913 -0.4975
C 0.3077 -1.1251 3.2793
H -1.8534 -0.3709 -0.4038
H -0.5069 -1.7367 3.6602
H -2.0186 -0.7261 -2.1165
H 0.0199 -0.0764 3.3103